# Proton affinities, computed (isolated molecules, 298.15 K, machine-learned potential, ±2 kJ/mol)

## CSN1CCC(C#N)CC1=O

| ion formed | atom | proton affinity (kJ/mol) |
| --- | --- | --- |
| CSN1CCC(C#N)CC1=[OH+] | O | 899.8 |
| CSN1CCC(C#[NH+])CC1=O | N | 788.4 |

## CSN1CCC(C(C)(C)C)CC1=O

| ion formed | atom | proton affinity (kJ/mol) |
| --- | --- | --- |
| CSN1CCC(C(C)(C)C)CC1=[OH+] | O | 935.9 |

## CSN1CCC(C(C)C)CC1=O

| ion formed | atom | proton affinity (kJ/mol) |
| --- | --- | --- |
| CSN1CCC(C(C)C)CC1=[OH+] | O | 934.1 |